A distorted molecule: computed forces (kcal/mol/Å, ±0.2) and positions (Å); atoms in the order of the SMILES, hydrogens last

C=CO[C@H](/C=C/CC(C)=O)C1CC1:

Energy above the relaxed shape: 24.4 kcal/mol

atom Fx Fy Fz x y z
C1 1.8 2.1 -0.2 -1.542 -1.979 -0.386
C2 6.9 -3.0 5.6 -1.860 -0.893 -1.093
O3 -34.8 37.7 -4.8 -1.050 0.118 -1.492
C4 37.2 -184.5 -36.4 0.295 0.180 -1.214
C5 -6.4 35.2 28.7 0.734 0.295 0.156
C6 1.4 0.8 13.3 -0.092 0.787 1.076
C7 -2.5 -4.9 1.6 0.322 1.079 2.487
C8 1.2 0.3 1.6 -0.211 0.046 3.468
C9 -0.6 -0.3 0.1 -1.673 -0.302 3.370
O10 -0.4 -0.1 -0.4 0.518 -0.472 4.285
C11 3.5 48.1 -13.5 1.059 0.866 -2.232
C12 -3.2 -2.3 3.6 1.270 0.386 -3.635
C13 -3.4 -1.8 3.8 2.434 0.465 -2.686
H14 -0.2 -0.1 -0.8 -2.318 -2.699 -0.183
H15 0.2 0.7 0.4 -0.553 -2.170 -0.002
H16 1.6 0.8 -1.5 -2.869 -0.715 -1.438
H17 -9.1 58.9 15.1 0.628 -1.066 -1.480
H18 -1.4 -1.2 -5.8 1.778 0.123 0.399
H19 0.6 2.4 -0.5 -1.131 0.947 0.813
H20 -0.2 0.1 -0.7 -0.071 2.051 2.796
H21 0.3 0.0 -0.1 1.405 1.100 2.589
H22 0.1 0.2 -0.3 -1.959 -0.925 4.211
H23 -0.1 0.1 0.0 -2.281 0.603 3.345
H24 0.1 0.0 0.1 -1.855 -0.837 2.436
H25 8.8 11.1 -11.9 0.874 1.921 -2.086
H26 0.4 -0.5 0.9 0.888 -0.593 -3.883
H27 -0.5 0.1 0.9 1.213 1.113 -4.431
H28 -0.5 0.7 0.6 3.164 1.244 -2.835
H29 -0.8 -1.0 0.4 2.833 -0.465 -2.308